Geometry (calculated, isolated molecules, Å, at the energy minimum)

C#CC[C@H](C)CC(C)(C)C, C10H18:

Rotational constants (GHz): 1.653, 0.918, 0.693

28
C#CC[C@H](C)CC(C)(C)C C10H18
H 0.115 -1.748 -0.055
C -1.196 0.856 -2.530
C -2.200 1.523 -2.505
H 2.570 -0.730 -0.314
C 0.700 0.017 -1.136
C -1.057 -1.061 2.179
C -0.237 -0.114 1.305
H 1.096 0.398 2.926
H -0.981 1.656 2.305
H -2.062 -1.190 1.774
H -0.376 1.973 0.680
H -0.586 -2.043 2.239
H 0.727 0.475 -3.250
C 0.030 0.062 -2.517
H -1.932 1.176 0.893
C 2.061 -0.657 -1.273
H 1.776 0.720 1.334
H 0.851 1.051 -0.820
C 1.161 0.022 1.903
H -1.228 -0.705 -0.484
H 1.942 -1.669 -1.664
H -0.198 -0.958 -2.838
H -3.086 2.108 -2.493
H 1.672 -0.941 1.932
C -0.920 1.253 1.292
H 2.707 -0.106 -1.958
C -0.198 -0.700 -0.116
H -1.150 -0.668 3.193

CC(C)(C)c1ccc2cccc(C3CC3)c2c1, C17H20:

Rotational constants (GHz): 0.733, 0.345, 0.252

37
CC(C)(C)c1ccc2cccc(C3CC3)c2c1 C17H20
C 0.671 -0.882 -0.629
H -2.381 2.253 2.470
H -0.008 0.747 3.680
C 1.874 1.118 0.916
H 2.347 1.889 1.509
C -1.842 1.559 1.824
H -1.173 -0.186 0.219
H -0.438 2.441 3.952
C -2.156 -2.583 -2.585
C 0.464 0.954 0.974
C 2.274 -2.498 -2.272
H -1.600 -2.723 -3.499
H 0.885 3.628 1.418
H 3.724 0.463 0.089
H -0.728 4.012 2.020
C -1.401 -2.117 -1.374
C -0.162 3.329 1.384
C -0.352 1.885 1.862
H -0.512 3.443 0.358
H -2.039 0.547 2.181
C 0.130 1.763 3.312
C 0.072 -1.903 -1.428
C 2.075 -0.699 -0.676
C -2.326 -1.171 -2.096
H -2.971 -3.274 -2.436
C 0.876 -2.686 -2.224
H -2.248 1.656 0.817
H 0.427 -3.467 -2.821
H -1.862 -0.387 -2.675
H 1.185 2.017 3.409
C 2.864 -1.524 -1.512
H 3.935 -1.372 -1.539
C 2.651 0.321 0.121
H 2.874 -3.131 -2.911
H -1.772 -2.482 -0.424
H -3.257 -0.903 -1.619
C -0.104 -0.036 0.207

CC[C@]12N[C@H](C)N[C@H](C(C)C)[C@H]1[C@H](F)O2, C11H21FN2O:

Rotational constants (GHz): 0.663, 0.556, 0.386

36
CC[C@]12N[C@H](C)N[C@H](C(C)C)[C@H]1[C@H](F)O2 C11H21FN2O
H -3.946 1.775 -0.268
H -4.087 -0.719 -0.229
H -2.380 2.600 -0.229
N 1.975 0.343 0.132
C 0.137 -1.957 -1.206
H 2.022 2.952 0.709
H -0.077 1.655 0.797
C -2.260 0.432 -0.114
H -0.808 0.312 -1.669
H -3.111 -0.771 -1.693
C 1.689 -1.351 2.560
C 1.387 -0.934 0.076
H 2.100 -2.044 3.292
N -0.054 1.527 -0.212
H 3.041 -1.910 0.968
C -2.908 1.724 -0.596
H 1.619 3.519 -0.922
H -2.898 1.763 -1.687
C -3.065 -0.769 -0.602
H -2.256 0.427 0.983
C -0.805 0.330 -0.572
F -0.060 -3.277 -0.839
C 1.329 1.417 -0.617
H 2.128 -0.370 2.728
C 1.965 -1.841 1.147
H -2.641 -1.720 -0.282
H 3.117 2.620 -0.637
O 1.492 -1.633 -1.243
C -0.152 -0.975 -0.076
H 2.976 0.299 -0.008
H 1.321 1.208 -1.694
C 2.069 2.709 -0.353
H -0.677 -1.395 0.780
H 0.617 -1.274 2.746
H -0.359 -1.832 -2.167
H 1.557 -2.840 0.999

CC[C@]12N[C@H](C)N[C@H](C(C)C)[C@H]1[C@@H](F)O2, C11H21FN2O:

Rotational constants (GHz): 0.694, 0.521, 0.420

36
CC[C@]12N[C@H](C)N[C@H](C(C)C)[C@H]1[C@@H](F)O2 C11H21FN2O
C 0.462 2.150 -0.645
C -0.958 0.226 0.197
N 1.361 -0.145 -0.667
H 2.100 -3.441 -0.832
C -0.473 -1.059 3.131
H -3.201 0.168 0.015
H -1.174 2.828 -1.881
H 0.479 -1.579 3.050
H 1.245 2.381 -2.642
C -2.282 -0.166 -0.468
H 1.799 0.021 0.235
H -0.277 0.011 3.059
C 1.059 -1.555 -0.763
H 1.744 3.650 -1.523
H 0.815 2.318 0.381
H 2.918 -2.182 0.100
H 2.918 -2.114 -1.672
H -0.565 4.048 -0.760
H 0.502 -1.692 -1.697
H -1.592 2.745 -0.173
H -0.214 0.497 -1.802
H 2.485 2.044 -1.440
C 0.149 0.661 -0.785
C -0.928 -1.254 0.637
C -0.792 2.988 -0.872
F -2.413 0.159 -1.792
H -0.891 -1.252 4.118
H -1.045 0.924 1.029
H 0.121 -2.962 0.452
C 2.329 -2.376 -0.796
C 1.556 2.580 -1.615
H -2.401 -1.021 2.157
N 0.268 -1.962 0.398
O -2.043 -1.537 -0.307
C -1.434 -1.515 2.045
H -1.625 -2.589 2.128

COC(=O)c1c(Cl)c([C@H](CO)B(O)O)cc(P(C)C)c1CN, C13H20BClNO5P:

Rotational constants (GHz): 0.273, 0.203, 0.138

42
COC(=O)c1c(Cl)c([C@H](CO)B(O)O)cc(P(C)C)c1CN C13H20BClNO5P
Cl 1.412 1.315 -2.760
H -0.774 0.754 3.544
C -0.157 -0.729 0.951
H -2.021 -3.149 1.307
H -2.054 0.085 0.381
H -2.087 -0.249 4.167
C -2.301 -2.302 1.932
C 2.185 -1.619 1.459
H 2.968 -2.035 0.824
O 3.357 -1.065 -1.937
H -2.022 3.912 0.090
C 0.773 0.500 -1.367
H -3.691 1.981 -0.558
C -1.543 1.414 -1.911
C -0.585 0.613 -1.058
H -2.066 3.480 -2.243
H -2.965 -1.648 1.366
H -2.841 -2.684 2.799
H -0.489 3.249 -1.462
C -1.009 -0.010 0.112
B -3.005 0.782 -1.892
C -1.554 0.047 3.263
H 4.775 -1.775 -3.180
N 2.826 -0.833 2.507
H 2.130 -0.517 3.171
O -2.137 3.013 -0.221
H 1.681 -2.460 1.930
O 3.952 0.314 -0.269
C -1.517 2.886 -1.508
C 3.105 -0.275 -0.893
H 5.083 -0.117 -2.590
H -1.190 1.368 -2.943
H -2.252 0.542 2.586
O -3.242 -0.276 -2.714
H -4.140 -0.602 -2.619
C 4.738 -1.112 -2.324
C 1.195 -0.856 0.602
O -4.006 1.243 -1.096
H 5.345 -1.496 -1.509
C 1.647 -0.224 -0.563
H 3.261 -0.014 2.100
P -0.785 -1.451 2.525

CC(=O)CC[C@H](CO)[N+](=O)[O-], C6H11NO4:

Rotational constants (GHz): 1.556, 0.786, 0.642

22
CC(=O)CC[C@H](CO)[N+](=O)[O-] C6H11NO4
H 2.793 1.479 -1.617
H -1.547 0.484 -0.577
H 0.467 -1.873 0.229
C 1.758 1.399 -1.949
H 1.716 1.300 -3.029
H 1.251 2.315 -1.643
C 0.429 -0.991 0.867
H 2.266 0.041 0.428
C 1.088 0.224 -1.295
C 1.199 0.149 0.212
O -0.920 0.156 3.317
H -1.459 -1.561 1.693
H -1.148 -1.506 -1.434
N -1.104 0.424 2.141
H -2.927 -0.199 0.271
C -1.909 -0.404 -0.059
O 0.506 -0.619 -1.949
O -1.952 -1.530 -0.901
O -1.288 1.552 1.700
H 0.921 1.123 0.622
C -1.043 -0.711 1.159
H 0.904 -1.253 1.811